## Computed conformers (isolated molecules, atoms numbered as in the SMILES, hydrogens last, ±0.4 kJ/mol)

### NCc1nonc1C(O)(O)/C=N\O

| conformer | shape | energy above the lowest (kJ/mol) |
| --- | --- | --- |
| 1 | H14-N1-C2-C3 -74°; N1-C2-C3-N4 119°; N6-C7-C8-O9 -113°; C7-C8-O9-H18 -52°; C7-C8-O10-H19 -172°; hydrogen bond O9-H···N1 1.90 Å; hydrogen bond O10-H···O13 1.91 Å | 0.00 |
| 2 | H14-N1-C2-C3 57°; N1-C2-C3-N4 102°; N6-C7-C8-O9 120°; C7-C8-O9-H18 -174°; C7-C8-O10-H19 174°; hydrogen bond O9-H···O13 2.10 Å; hydrogen bond O10-H···O13 2.08 Å | 14.07 |
| 3 | H14-N1-C2-C3 58°; N1-C2-C3-N4 -2°; N6-C7-C8-O9 122°; C7-C8-O9-H18 -174°; C7-C8-O10-H19 174°; hydrogen bond O9-H···O13 2.09 Å; hydrogen bond O10-H···O13 2.10 Å | 18.14 |
| 4 | H14-N1-C2-C3 -76°; N1-C2-C3-N4 110°; N6-C7-C8-O9 4°; C7-C8-O9-H18 36°; C7-C8-O10-H19 172°; hydrogen bond O10-H···O13 1.91 Å | 24.03 |

### NC(=O)NC(=O)NC1CC1

| conformer | shape | energy above the lowest (kJ/mol) |
| --- | --- | --- |
| 1 | H11-N1-C2-O3 2°; N1-C2-N4-C5 4°; C2-N4-C5-O6 -2°; N4-C5-N7-C8 15°; C5-N7-C8-C9 -79°; hydrogen bond N1-H···O6 1.91 Å | 0.00 |
| 2 | H11-N1-C2-O3 -5°; N1-C2-N4-C5 -4°; C2-N4-C5-O6 -1°; N4-C5-N7-C8 -174°; C5-N7-C8-C9 -149°; hydrogen bond N1-H···O6 1.91 Å | 7.59 |
| 3 | H11-N1-C2-O3 157°; N1-C2-N4-C5 -177°; C2-N4-C5-O6 176°; N4-C5-N7-C8 177°; C5-N7-C8-C9 146°; hydrogen bond N7-H···O3 1.90 Å | 8.41 |
| 4 | H11-N1-C2-O3 13°; N1-C2-N4-C5 -177°; C2-N4-C5-O6 177°; N4-C5-N7-C8 179°; C5-N7-C8-C9 38°; hydrogen bond N7-H···O3 1.87 Å | 17.02 |
| 5 | H11-N1-C2-O3 149°; N1-C2-N4-C5 -7°; C2-N4-C5-O6 166°; N4-C5-N7-C8 -173°; C5-N7-C8-C9 -85° | 29.34 |

### NC(=O)[C@@]12CCCC[C@@H]1O2

| conformer | shape | energy above the lowest (kJ/mol) |
| --- | --- | --- |
| 1 | H11-N1-C2-O3 170°; N1-C2-C4-C5 146° | 0.00 |
| 2 | H11-N1-C2-O3 171°; N1-C2-C4-C5 145° | 1.45 |
| 3 | H11-N1-C2-O3 169°; N1-C2-C4-C5 152° | 18.49 |
| 4 | H11-N1-C2-O3 169°; N1-C2-C4-C5 154° | 24.49 |

### CC(=O)Oc1cc(Cl)ccn1

| conformer | shape | energy above the lowest (kJ/mol) |
| --- | --- | --- |
| 1 | C1-C2-O4-C5 179°; C2-O4-C5-C6 59° | 0.00 |
| 2 | C1-C2-O4-C5 27°; C2-O4-C5-C6 -143° | 11.22 |